Heats of reaction, computed (isolated molecules, 298.15 K, from a machine-learned potential, ±3 kJ/mol)

reaction,type,heat of reaction (kJ/mol),Gibbs energy of reaction (kJ/mol)
CC(=O)C(C)(C)CBr + [H][H] (hydrogen) -> CC(O)C(C)(C)CBr,hydrogenation of the C=O bond,-63.5,-24.1
CC(=O)C(C)(C)CBr + ClCl (chlorine) -> CC(C)(CBr)C(=O)CCl + Cl (hydrogen chloride),chlorination of a saturated carbon,-101.9,-97.9
CC(=O)C(C)(C)CC#N + CN (methylamine) -> CN=C(C)C(C)(C)CC#N + O (water),imine formation with methylamine,-4.9,0.5
CC(=O)C(C)(C)CC#N + C#N (hydrogen cyanide) -> CC(O)(C#N)C(C)(C)CC#N,addition of hydrogen cyanide to the carbonyl group,-41.5,7.9
CC(=O)C(C)(C)CCN + ClCl (chlorine) -> CC(C)(CCN)C(=O)CCl + Cl (hydrogen chloride),chlorination of a saturated carbon,-106.1,-102.8
CC(=O)C(C)(C)CCN + O (water) -> CC(O)(O)C(C)(C)CCN,hydration of the carbonyl group,-16.4,34.2
CC(=O)C(C)(C)CCO -> C=CC(C)(C)C(C)=O + O (water),loss of water,41.8,-8.1
CC(=O)C(C)(C)CCO + C (methane) -> CC(C)(C)CCO + CC=O (acetaldehyde),exchange of groups with methane,44.8,30.8
CC(=O)C(C)(C)CF + C (methane) -> CC(=O)C(C)(C)C + CF (fluoromethane),exchange of groups with methane,23.0,17.0
CC(=O)C(C)(C)CF + [H][H] (hydrogen) -> CC(O)C(C)(C)CF,hydrogenation of the C=O bond,-61.3,-22.2
CC(=O)C(C)(C)CO + NO (hydroxylamine) -> CC(=NO)C(C)(C)CO + O (water),oxime formation,-45.6,-38.3
CC(=O)C(C)(C)CO + C#N (hydrogen cyanide) -> CC(O)(C#N)C(C)(C)CO,addition of hydrogen cyanide to the carbonyl group,-47.3,2.5
CC(=O)CC(C)(C)Br + C#N (hydrogen cyanide) -> CC(C)(Br)CC(C)(O)C#N,addition of hydrogen cyanide to the carbonyl group,-36.4,15.7
CC(=O)CC(C)(C)Br + N (ammonia) -> CC(=O)CC(C)(C)N + Br (hydrogen bromide),exchange of bromine for amino,14.9,18.2
CC(=O)CC(C)(C)CN + C#N (hydrogen cyanide) -> CC(O)(C#N)CC(C)(C)CN,addition of hydrogen cyanide to the carbonyl group,-55.1,-2.6
CC(=O)CC(C)(C)CN + C (methane) -> CC(=O)CC(C)C + CCN (ethylamine),exchange of groups with methane,22.7,8.2